Calculated deprotonation enthalpies (isolated molecules, 298.15 K, ±0.5 kcal/mol):

CCCC=CC(=O)CNC(C)=O:

| ion formed | atom | deprotonation enthalpy (kcal/mol) |
| --- | --- | --- |
| CCCC=CC(=O)[CH-]NC(C)=O | C | 349.3 |
| CCCC=CC(=O)C[N-]C(C)=O | N | 353.9 |
| [CH2-]C(=O)NCC(=O)C=CCCC | C | 371.9 |

CCCC=CC(=O)CS:

| ion formed | atom | deprotonation enthalpy (kcal/mol) |
| --- | --- | --- |
| CCCC=CC(=O)C[S-] | S | 342.6 |
| CCCC=CC(=O)[CH-]S | C | 351.1 |

CCCC=CC(=O)CS(C)(=O)=O:

| ion formed | atom | deprotonation enthalpy (kcal/mol) |
| --- | --- | --- |
| CCCC=CC(=O)[CH-]S(C)(=O)=O | C | 339.8 |
| [CH2-]S(=O)(=O)CC(=O)C=CCCC | C | 360.8 |

CCCC=CC(=O)C[N+](=O)[O-]:

| ion formed | atom | deprotonation enthalpy (kcal/mol) |
| --- | --- | --- |
| CCCC=CC(=O)[CH-][N+](=O)[O-] | C | 331.9 |

CN(C)CC(=O)C=CCC#N:

| ion formed | atom | deprotonation enthalpy (kcal/mol) |
| --- | --- | --- |
| CN(C)CC(=O)C=C[CH-]C#N | C | 333.0 |
| CN(C)[CH-]C(=O)C=CCC#N | C | 352.6 |

CN(C)CC(=O)C=CCC(=O)O:

| ion formed | atom | deprotonation enthalpy (kcal/mol) |
| --- | --- | --- |
| CN(C)CC(=O)C=C[CH-]C(=O)O | C | 334.8 |
| CN(C)CC(=O)C=CCC(=O)[O-] | O | 335.7 |

CN(C)CC(=O)C=CCC1CC1:

| ion formed | atom | deprotonation enthalpy (kcal/mol) |
| --- | --- | --- |
| CN(C)[CH-]C(=O)C=CCC1CC1 | C | 360.6 |

CN(C)CC(=O)C=CCC=O:

| ion formed | atom | deprotonation enthalpy (kcal/mol) |
| --- | --- | --- |
| CN(C)CC(=O)C=C[CH-]C=O | C | 332.5 |
| CN(C)[CH-]C(=O)C=CCC=O | C | 351.8 |

CN(C)CC(=O)C=CCCN:

| ion formed | atom | deprotonation enthalpy (kcal/mol) |
| --- | --- | --- |
| CN(C)[CH-]C(=O)C=CCCN | C | 357.9 |
| CN(C)CC(=O)C=CCC[NH-] | N | 389.5 |

CN(C)CC(=O)C=CCCO:

| ion formed | atom | deprotonation enthalpy (kcal/mol) |
| --- | --- | --- |
| CN(C)[CH-]C(=O)C=CCCO | C | 351.1 |
| CN(C)CC(=O)C=CCC[O-] | O | 365.9 |

CN(C)CC(=O)C=CCF:

| ion formed | atom | deprotonation enthalpy (kcal/mol) |
| --- | --- | --- |
| CN(C)[CH-]C(=O)C=CCF | C | 355.0 |

CN(C)CC(=O)C=CCO:

| ion formed | atom | deprotonation enthalpy (kcal/mol) |
| --- | --- | --- |
| CN(C)[CH-]C(=O)C=CCO | C | 351.4 |
| CN(C)CC(=O)C=CC[O-] | O | 364.4 |